Tautomers, computed (isolated molecules, 298.15 K, machine-learned potential, ±0.016 eV)

tautomer A: tautomer B; ΔH (A to B) (eV); ΔG (A to B) (eV)
- NC=C(O)NCCN: NCCNC(=O)CN; -0.980; -1.035
- NCCN=C(O)CN: NCCNC(=O)CN; -0.517; -0.543
- N=CC(O)NCCN: NCCNC(=O)CN; -1.029; -1.062
- NCCN=C(O)CO: NCCNC(=O)CO; -0.582; -0.621
- NCCNC(O)=CO: NCCNC(=O)CO; -1.155; -1.210
- NCCNC(O)C=O: NCCNC(=O)CO; -0.919; -0.912